**Enthalpies of isomers, computed (gas phase, 298.15 K)**

C6H10N2O4 (±0.9 kJ/mol)

isomer,relative enthalpy (kJ/mol)
CO/C=N/OC(=O)CNC(C)=O,0
CO/C=N\OC(=O)CNC(C)=O,14

C10H15N3O (±1 kJ/mol)

isomer,relative enthalpy (kJ/mol)
C=CN1[C@H](C#N)CCC[C@@H]1NC(C)=O,0
C=CN1[C@H](NC(C)=O)CCC[C@H]1C#N,16

C9H10N6O (±3 kJ/mol)

isomer,relative enthalpy (kJ/mol)
N#C[C@H]1CC[C@H]2O[C@@]12C/N=N/c1cn[nH]n1,432
N[C@H](NC(=O)c1ccncn1)c1cc[nH]n1,98
COc1cccc(N)c1/N=C/c1nn[nH]n1,293
NNc1cccc(NC(=O)c2nc[nH]n2)c1,169
O=C(Cc1cnn[nH]1)n1cnc2c1NCC2,252
C(=N\c1nc[nH]n1)/[C@H]1CCc2onnc2C1,305
Nc1ccnc(C(=O)Nc2ncc(N)[nH]2)c1,0
Cc1ncc(NC(=O)Nc2cccnn2)[nH]1,94

C9H15NOS (±2 kJ/mol)

isomer,relative enthalpy (kJ/mol)
C=C[C@H](N/C=C\CC(C)=O)SC,87
C=CC/C=C/N[C@H](C=C)[S@](C)=O,216
O/N=C/[C@H]1C[C@H]2CCSC[C@@H]2C1,89
C1C[C@]23CCSC[C@H]2OC[C@@H]3N1,0
C=CO/N=C/[C@H]1CSCC[C@@H]1C,175

C10H16Si (±0.9 kJ/mol)

isomer,relative enthalpy (kJ/mol)
C[Si](C)(C)[C@H]1[C@H]2C=CC=C[C@H]21,14
C[Si](C)(C)[C@@H]1[C@H]2C=CC=C[C@H]21,0

C8H12O (±1.7 kJ/mol)

isomer,relative enthalpy (kJ/mol)
CC(C)(C)c1ccco1,0
C=C(C)[C@H]1C[C@@H]1C(C)=O,75
C=C[C@H]1CCC=C1OC,105
CC(=O)CC1=CCCC1,3
CC(C)(C)[C@H]1C=C1C=O,212
C#CC(C)(C)CC(C)=O,118
C#CC[C@H]1C[C@@H]1CCO,221
C#CCCCCC(C)=O,124
C=C(C)/C=C/CC(C)=O,50
C#CCC[C@H](O)C1CC1,216
CC(C)(C)/C=C/C=C=O,74
CC/C=C/C=C/C(C)=O,44

C5H4O2S (±0.8 kJ/mol)

isomer,relative enthalpy (kJ/mol)
[O-]/[O+]=C\c1cccs1,0
[O-]/[O+]=C/c1cccs1,30

C8H16N2O3 (±1 kJ/mol)

isomer,relative enthalpy (kJ/mol)
NC[C@]1(CO)CCC[C@H]([N+](=O)[O-])C1,0
NC[C@]1(CO)CCC[C@@H]([N+](=O)[O-])C1,3